Conformers of CO/C=C/[C@H]1C[C@@H]1C(N)=O (calculated, gas phase, atoms numbered as in the SMILES, hydrogens last, machine-learned potential, ±0.4 kJ/mol)

conformer: shape | relative energy (kJ/mol)
1: C1-O2-C3-C4 0°; C3-C4-C5-C6 31°; C6-C7-C8-N9 150°; C7-C8-N9-H20 -6° | 0.00
2: C1-O2-C3-C4 1°; C3-C4-C5-C6 -103°; C6-C7-C8-N9 147°; C7-C8-N9-H20 176° | 2.23
3: C1-O2-C3-C4 -165°; C3-C4-C5-C6 26°; C6-C7-C8-N9 149°; C7-C8-N9-H20 174° | 8.77